## Effects of one substituent (calculated, isolated molecules, 298.15 K, machine-learned potential, ±0.02 eV)

### Bond dissociation enthalpy

substituent: molecule | product | bond dissociation enthalpy (eV)
bromo: O=C(CF)c1cccc(Br)c1 | O=[C]CF + Brc1c[c]ccc1 | 4.206
cyano: N#Cc1cccc(C(=O)CF)c1 | N#Cc1c[c]ccc1 + O=[C]CF | 4.208
chloro: O=C(CF)c1cccc(Cl)c1 | O=[C]CF + Clc1c[c]ccc1 | 4.209
fluoro: O=C(CF)c1cccc(F)c1 | O=[C]CF + Fc1c[c]ccc1 | 4.211
formyl: O=Cc1cccc(C(=O)CF)c1 | O=Cc1c[c]ccc1 + O=[C]CF | 4.218
trifluoromethyl: O=C(CF)c1cccc(C(F)(F)F)c1 | O=[C]CF + FC(F)(F)c1c[c]ccc1 | 4.220
ethynyl: C#Cc1cccc(C(=O)CF)c1 | C#Cc1c[c]ccc1 + O=[C]CF | 4.222
mercapto: O=C(CF)c1cccc(S)c1 | O=[C]CF + Sc1c[c]ccc1 | 4.224
acetyl: CC(=O)c1cccc(C(=O)CF)c1 | CC(=O)c1c[c]ccc1 + O=[C]CF | 4.234
isopropyl: CC(C)c1cccc(C(=O)CF)c1 | CC(C)c1c[c]ccc1 + O=[C]CF | 4.238
acetoxy: CC(=O)Oc1cccc(C(=O)CF)c1 | CC(=O)Oc1c[c]ccc1 + O=[C]CF | 4.241
tert-butyl: CC(C)(C)c1cccc(C(=O)CF)c1 | CC(C)(C)c1c[c]ccc1 + O=[C]CF | 4.241
phenyl: O=C(CF)c1cccc(-c2ccccc2)c1 | O=[C]CF + [c]1cccc(-c2ccccc2)c1 | 4.241
amino: Nc1cccc(C(=O)CF)c1 | Nc1c[c]ccc1 + O=[C]CF | 4.242
cyclopropyl: O=C(CF)c1cccc(C2CC2)c1 | O=[C]CF + [c]1cccc(C2CC2)c1 | 4.244
carbamoyl: NC(=O)c1cccc(C(=O)CF)c1 | NC(=O)c1c[c]ccc1 + O=[C]CF | 4.245
aminomethyl: NCc1cccc(C(=O)CF)c1 | NCc1c[c]ccc1 + O=[C]CF | 4.248
acetamido: CC(=O)Nc1cccc(C(=O)CF)c1 | CC(=O)Nc1c[c]ccc1 + O=[C]CF | 4.248
methoxy: COc1cccc(C(=O)CF)c1 | COc1c[c]ccc1 + O=[C]CF | 4.250
dimethylamino: CN(C)c1cccc(C(=O)CF)c1 | CN(C)c1c[c]ccc1 + O=[C]CF | 4.254

### Deprotonation enthalpy

substituent: molecule | product | deprotonation enthalpy (eV)
nitro: C#CC[N+](=O)[O-] | C#C[CH-][N+](=O)[O-] | 14.707
formyl: C#CCC=O | C#C[CH-]C=O | 15.096
methylsulfonyl: C#CCS(C)(=O)=O | C#C[CH-]S(C)(=O)=O | 15.152
cyano: C#CCC#N | C#C[CH-]C#N | 15.170
carboxy: C#CCC(=O)O | C#C[CH-]C(=O)O | 15.191
methoxycarbonyl: C#CCC(=O)OC | C#C[CH-]C(=O)OC | 15.306
carbamoyl: C#CCC(N)=O | C#C[CH-]C(N)=O | 15.428
methylsulfinyl: C#CCS(C)=O | C#C[CH-]S(C)=O | 15.525

substituent: molecule | product | deprotonation enthalpy (eV)
2-oxopropyl: CC(=O)CC(CBr)C(=O)O | CC(=O)CC(CBr)C(=O)[O-] | 14.366
2-furyl: O=C(O)C(CBr)c1ccco1 | O=C([O-])C(CBr)c1ccco1 | 14.428
propynyl: CC#CC(CBr)C(=O)O | CC#CC(CBr)C(=O)[O-] | 14.476
4-methoxyphenyl: COc1ccc(C(CBr)C(=O)O)cc1 | COc1ccc(C(CBr)C(=O)[O-])cc1 | 14.491
isopropyl: CC(C)C(CBr)C(=O)O | CC(C)C(CBr)C(=O)[O-] | 14.534
trimethylsilyl: C[Si](C)(C)C(CBr)C(=O)O | C[Si](C)(C)C(CBr)C(=O)[O-] | 14.578
H: O=C(O)CCBr | O=C([O-])CCBr | 14.601